Reaction thermochemistry (computed, gas phase, 298.15 K, ±0.5 kcal/mol)

reaction: heat of reaction (kcal/mol) | ΔG (kcal/mol)
- CCCCC(C)C#N + chlorine, ClCl -> CCCC(Cl)C(C)C#N + hydrogen chloride, Cl: -29.8 | -28.9
- CCCCC(C)C#N + methane, C -> CCC#N + pentane, CCCCC: 4.5 | 2.8
- CCCCC(C)C#N + water, O -> CCCCC(C)C(N)=O: -16.7 | -5.8
- CCCCC(C)C#N + chlorine, ClCl -> CC(Cl)CCC(C)C#N + hydrogen chloride, Cl: -32.5 | -31.1
- CC(C)(O)CS + methane, C -> 2-propanol, CC(C)O + CCS: 8.4 | 5.5
- CC(C)(O)CS + chlorine, ClCl -> CC(O)(CS)CCl + hydrogen chloride, Cl: -28.0 | -27.6
- CC(C)(O)CS + methane, C -> tert-butanol, CC(C)(C)O + methanethiol, CS: 5.0 | 2.6
- N=C(O)CB(O)O + chlorine, ClCl -> N=C(O)C(Cl)B(O)O + hydrogen chloride, Cl: -24.7 | -23.9
- N=C(O)CB(O)O + methane, C -> CCB(O)O + N=CO: 12.6 | 10.1
- N=C(O)CB(O)O + methane, C -> CB(O)O + CC(=N)O: 4.1 | 1.0
- N=C(O)CB(O)O + hydrogen, [H][H] -> NC(O)CB(O)O: -13.7 | -4.9